Computed isomers of C15H24N4O4S (gas phase, 298.15 K, from a machine-learned potential, ±0.3 kcal/mol):

isomer	ΔH relative to the lowest isomer listed (kcal/mol)
O=S(=O)(N[C@@H]1Cc2conc2C1)[C@H]1CCC[C@@H]2NCNC[C@H]2OC1	0.0
O=S(=O)(N[C@@H]1Cc2conc2C1)[C@@H]1CCC[C@H]2NCNC[C@@H]2OC1	0.8
O=S(=O)(N[C@@H]1Cc2conc2C1)[C@@H]1CCC[C@@H]2NCNC[C@H]2OC1	1.4
O=S(=O)(N[C@@H]1Cc2conc2C1)[C@@H]1CCC[C@H]2NCNC[C@H]2OC1	2.5